## Vibrations of COC(C)(OC)c1ccc(C)cc1, C11H16O2, calculated (isolated molecules, harmonic)

Frequencies (harmonic, cm-1): 19, 45, 75, 93, 124, 143, 171, 190, 226, 253, 274, 296, 343, 354, 376, 402, 415, 475, 510, 589, 610, 648, 699, 738, 810, 837, 860, 894, 906, 973, 993, 1007, 1040, 1065, 1081, 1094, 1120, 1129, 1151, 1183, 1188, 1190, 1201, 1226, 1238, 1242, 1311, 1331, 1338, 1408, 1417, 1435, 1469, 1474, 1487, 1495, 1497, 1498, 1503, 1511, 1521, 1529, 1553, 1624, 1666, 3028, 3031, 3038, 3056, 3097, 3098, 3103, 3126, 3140, 3144, 3147, 3147, 3167, 3173, 3188, 3220
Zero-point energy: 654.8 kJ/mol
Entropy at 298.15 K (vibrations below 60 cm^-1 counted as 60): 489.0 J/(mol K)
Rotational constants (GHz): 1.715, 0.469, 0.441